Electron affinities of radicals (computed, isolated molecules, 298.15 K, ±0.5 kcal/mol)

{"radical": "COC(=O)[CH]C=CCC(C)=O", "anion": "COC(=O)[CH-]C=CCC(C)=O", "electron_affinity_kcal_per_mol": 45.0}
{"radical": "COC(=O)CC=C[CH]C(C)=O", "anion": "COC(=O)CC=C[CH-]C(C)=O", "electron_affinity_kcal_per_mol": 43.7}
{"radical": "[CH2]C(=O)CC=CCC(=O)OC", "anion": "[CH2-]C(=O)CC=CCC(=O)OC", "electron_affinity_kcal_per_mol": 48.5}
{"radical": "[NH]N1CCC(O)CC1=O", "anion": "[NH-]N1CCC(O)CC1=O", "electron_affinity_kcal_per_mol": 22.4}
{"radical": "NN1CCC([O])CC1=O", "anion": "NN1CCC([O-])CC1=O", "electron_affinity_kcal_per_mol": 57.5}
{"radical": "NN1CCC(O)[CH]C1=O", "anion": "NN1CCC(O)[CH-]C1=O", "electron_affinity_kcal_per_mol": 47.6}
{"radical": "[S]CCc1cccc(Cl)c1", "anion": "[S-]CCc1cccc(Cl)c1", "electron_affinity_kcal_per_mol": 53.0}
{"radical": "CC(C)COC(=O)[C](N)C=O", "anion": "CC(C)COC(=O)[C-](N)C=O", "electron_affinity_kcal_per_mol": 44.6}
{"radical": "CC(C)COC(=O)C([NH])C=O", "anion": "CC(C)COC(=O)C([NH-])C=O", "electron_affinity_kcal_per_mol": 43.4}
{"radical": "[C]#Cc1cccc(C(C)C)c1", "anion": "[C-]#Cc1cccc(C(C)C)c1", "electron_affinity_kcal_per_mol": 72.8}
{"radical": "C[CH]C(=O)Nc1cccc(C)c1", "anion": "C[CH-]C(=O)Nc1cccc(C)c1", "electron_affinity_kcal_per_mol": 38.6}
{"radical": "CCC(=O)[N]c1cccc(C)c1", "anion": "CCC(=O)[N-]c1cccc(C)c1", "electron_affinity_kcal_per_mol": 60.2}
{"radical": "COCCn1nnc(C#N)c1C(C#N)SC1=NC=N[N]1", "anion": "COCCn1nnc(C#N)c1C(C#N)Sc1ncn[n-]1", "electron_affinity_kcal_per_mol": 95.3}